Calculated acidities (isolated molecules, 298.15 K, machine-learned potential, ±0.5 kcal/mol):

CSc1n[nH]nc1C#N:

ion formed,atom,deprotonation enthalpy (kcal/mol)
CSc1n[n-]nc1C#N,N,323.0

C#CN1CCOC(C(C)C)C1:

ion formed,atom,deprotonation enthalpy (kcal/mol)
[C-]#CN1CCOC(C(C)C)C1,C,379.0